Isomers, calculated (gas phase, 298.15 K):

**C5H7ClO2 (±0.18 kcal/mol)**

isomer: relative enthalpy (kcal/mol)
O=C(O)CC/C=C\Cl: 0.0
O=C(O)CC/C=C/Cl: 0.8

**C11H9F3O2 (±0.3 kcal/mol)**

COC(=O)/C=C/c1ccc(C(F)(F)F)cc1: 0.0
COC(=O)/C=C\c1ccc(C(F)(F)F)cc1: 4.8

**C12H18N6OS (±0.9 kcal/mol)**

CC(C)(C)c1cnnc([C@@H](CCO)Nc2nnns2)c1: 0.0
C[C@@H]1C[C@@H](NC[C@](O)(C2CC2)n2ncnn2)S[C@@H]1C#N: 2.2
O/N=C/n1nnc(/N=C/[C@@H]2CSC[C@@H]3CCCC[C@@H]32)n1: 24.8

**C11H16O (±0.2 kcal/mol)**

O=C(/C=C/CC1CC1)CC1CC1: 0.0
O=C(/C=C\CC1CC1)CC1CC1: 1.8